# Geometry and vibrations, calculated (isolated molecules, Å, at the energy minimum)

## CS(=O)(=O)C[C@H](CC=O)Cc1ccccc1, C12H16O3S

32
CS(=O)(=O)C[C@H](CC=O)Cc1ccccc1 C12H16O3S
C 0.388 2.388 -2.518
C -0.784 1.522 -0.584
S 0.566 -2.283 -0.406
O 0.310 -1.668 3.499
C -0.307 1.361 -1.885
O -0.290 -2.011 -1.528
H 1.380 -1.090 1.410
C -0.625 -0.307 1.168
H -1.853 -0.326 -0.609
H 0.304 4.697 -0.043
C -1.440 -1.381 1.883
H 2.886 -2.635 -0.175
H 2.487 -1.628 -1.610
H 2.181 -3.387 -1.631
H -1.194 -2.991 3.383
H -0.326 0.435 1.914
H 1.163 -0.062 -0.030
H -0.478 0.422 -2.395
C 2.210 -2.492 -1.013
H -2.332 -0.924 2.326
C -1.499 0.402 0.120
O 0.266 -3.404 0.443
C -0.715 -2.073 3.003
H -0.924 2.876 1.076
C 0.140 3.762 -0.560
H -2.374 0.800 0.639
H 1.151 4.389 -2.349
H -1.804 -2.141 1.190
C 0.615 3.590 -1.857
H 0.749 2.250 -3.528
C -0.552 2.734 0.069
C 0.703 -0.825 0.599

Frequencies (harmonic, cm-1): 30, 40, 54, 57, 76, 121, 140, 171, 188, 206, 225, 251, 286, 316, 357, 363, 401, 413, 423, 490, 505, 570, 594, 628, 680, 715, 724, 733, 770, 783, 821, 866, 869, 881, 936, 939, 964, 979, 980, 993, 1008, 1018, 1042, 1051, 1076, 1102, 1154, 1167, 1173, 1182, 1201, 1217, 1237, 1246, 1289, 1319, 1338, 1352, 1355, 1364, 1376, 1389, 1405, 1420, 1454, 1462, 1465, 1465, 1487, 1497, 1534, 1632, 1654, 1775, 2953, 3022, 3039, 3041, 3059, 3064, 3088, 3109, 3130, 3163, 3167, 3174, 3178, 3187, 3195, 3206
Zero-point energy: 689 kJ/mol
Entropy at 298.15 K (vibrations below 60 cm^-1 counted as 60): 535.3 J/(mol K)
Rotational constants (GHz): 0.745, 0.328, 0.262

## CS(=O)(=O)C[C@H](CC=O)S(C)(=O)=O, C6H12O5S2

25
CS(=O)(=O)C[C@H](CC=O)S(C)(=O)=O C6H12O5S2
C 2.523 -0.181 0.455
H 3.500 -0.668 0.302
C 0.005 -0.253 0.170
O -1.630 -0.352 -3.407
C -1.252 1.875 -2.127
H -0.216 -0.201 3.917
H 1.326 -1.943 0.530
H -2.304 1.874 -1.857
H -0.638 2.314 -1.346
H -2.035 -0.379 -0.601
S -0.735 0.218 -2.448
C -1.017 -0.623 -0.904
C 0.320 -0.058 2.981
S -0.797 -0.619 1.738
H 1.500 -1.208 -1.049
H -0.977 -1.684 -1.150
H -1.099 2.407 -3.063
O -0.914 -2.046 1.843
O 0.679 0.236 -2.703
C 1.333 -0.982 0.006
H 1.221 -0.664 2.967
O -1.973 0.201 1.798
H 0.176 0.824 0.194
O 2.456 0.923 0.940
H 0.549 0.990 2.817

Frequencies (harmonic, cm-1): 31, 46, 50, 75, 136, 142, 184, 192, 200, 215, 237, 249, 258, 309, 329, 346, 406, 454, 460, 503, 514, 543, 644, 701, 731, 753, 799, 828, 855, 943, 970, 971, 977, 989, 1042, 1067, 1117, 1164, 1179, 1204, 1214, 1262, 1317, 1336, 1357, 1359, 1372, 1379, 1397, 1418, 1448, 1452, 1454, 1460, 1463, 1467, 1777, 2963, 3039, 3063, 3067, 3070, 3081, 3086, 3133, 3168, 3170, 3178, 3189
Zero-point energy: 502 kJ/mol
Entropy at 298.15 K (vibrations below 60 cm^-1 counted as 60): 511.2 J/(mol K)
Rotational constants (GHz): 0.926, 0.452, 0.368

## CS(=O)(=O)C[C@H](O)CC=O, C5H10O4S

20
CS(=O)(=O)C[C@H](O)CC=O C5H10O4S
H 0.886 -1.744 -1.427
H -2.162 0.269 -0.887
O -1.671 -2.235 1.521
C 1.300 2.311 0.288
O 0.113 2.517 0.396
H 2.026 3.101 0.543
H 0.836 -1.237 1.253
H -0.164 0.234 1.376
O 1.541 -1.065 -1.219
C 0.858 -0.035 -0.542
C 0.168 -0.564 0.714
H -2.709 0.246 0.820
S -1.262 -1.545 0.336
C -2.500 -0.352 -0.062
H 0.112 0.427 -1.197
O -0.970 -2.294 -0.862
H 2.498 1.230 -1.074
C 1.890 1.017 -0.191
H -3.376 -0.926 -0.353
H 2.587 0.646 0.566

Frequencies (harmonic, cm-1): 44, 70, 108, 150, 179, 196, 207, 266, 304, 311, 364, 423, 461, 479, 531, 579, 691, 712, 735, 811, 872, 919, 951, 972, 985, 1071, 1089, 1122, 1171, 1202, 1236, 1276, 1295, 1352, 1364, 1377, 1399, 1419, 1433, 1452, 1458, 1463, 1475, 1771, 2950, 3019, 3038, 3065, 3069, 3078, 3139, 3171, 3179, 3736
Zero-point energy: 414 kJ/mol
Entropy at 298.15 K (vibrations below 60 cm^-1 counted as 60): 434.3 J/(mol K)
Rotational constants (GHz): 1.863, 0.770, 0.635

## CS(=O)(=O)CCCC=O, C5H10O3S

19
CS(=O)(=O)CCCC=O C5H10O3S
H 0.835 -1.845 0.498
H -0.100 0.420 2.343
H 1.461 0.366 1.535
H -1.176 -3.063 1.213
H 0.147 2.611 -2.085
O -2.072 -1.291 1.497
O 0.254 -0.871 -1.680
H -0.111 1.894 0.411
C -0.207 0.818 0.268
H 0.813 -1.891 2.242
C 0.321 -1.443 1.373
H -1.255 0.558 0.136
H -1.162 1.430 -2.443
S 0.625 0.451 -1.258
C -0.090 1.597 -2.396
O 2.014 0.778 -1.101
C -1.083 -1.972 1.356
H 0.369 1.378 -3.357
C 0.416 0.074 1.448

Frequencies (harmonic, cm-1): 20, 50, 128, 171, 182, 203, 246, 283, 313, 367, 392, 492, 533, 643, 709, 724, 774, 816, 895, 947, 962, 979, 1004, 1063, 1120, 1171, 1177, 1214, 1300, 1334, 1353, 1364, 1392, 1406, 1422, 1458, 1460, 1464, 1466, 1484, 1776, 2945, 3035, 3062, 3064, 3070, 3090, 3114, 3140, 3168, 3177
Zero-point energy: 401 kJ/mol
Entropy at 298.15 K (vibrations below 60 cm^-1 counted as 60): 416.5 J/(mol K)
Rotational constants (GHz): 2.648, 0.880, 0.835

## C[S@](=O)[C@H](CC=O)CC(=O)O, C6H10O4S

21
C[S@](=O)[C@H](CC=O)CC(=O)O C6H10O4S
H 0.306 2.331 0.904
O 0.975 1.938 -2.100
H -1.199 2.377 0.018
C -1.292 -1.598 0.945
H 1.497 -0.566 -2.172
H -0.605 0.069 2.054
H 2.574 -1.686 -1.287
C -1.058 -0.119 1.082
C 0.516 2.579 -1.186
O 1.498 -1.084 1.341
H -1.808 -3.088 1.934
H 0.586 3.680 -1.183
C -0.216 0.448 -0.045
C 1.597 -1.211 -1.301
S 1.523 -0.178 0.161
H -2.040 0.361 1.074
O -1.671 -2.148 2.108
O -1.218 -2.221 -0.084
C -0.184 1.966 -0.005
H -0.583 0.099 -1.008
H 0.801 -1.949 -1.248

Frequencies (harmonic, cm-1): 51, 76, 85, 103, 132, 149, 198, 231, 232, 263, 290, 330, 383, 419, 505, 512, 594, 633, 669, 705, 723, 753, 888, 924, 946, 966, 978, 1039, 1096, 1104, 1106, 1174, 1195, 1218, 1269, 1311, 1332, 1334, 1389, 1416, 1441, 1446, 1456, 1468, 1475, 1778, 1812, 2950, 3017, 3047, 3053, 3054, 3106, 3124, 3162, 3173, 3773
Zero-point energy: 425 kJ/mol
Entropy at 298.15 K (vibrations below 60 cm^-1 counted as 60): 460.5 J/(mol K)
Rotational constants (GHz): 1.525, 0.674, 0.587

## C[S@](=O)C(CC=O)CC=O, C6H10O3S

20
C[S@](=O)C(CC=O)CC=O C6H10O3S
H 2.789 1.715 -1.239
C 0.805 1.126 -0.467
O 2.769 -0.232 -0.757
H 0.308 1.523 -1.357
C 2.232 0.846 -0.848
H -2.019 -1.171 -1.618
S -1.708 0.292 0.230
O -1.817 1.767 0.380
H 0.787 1.956 0.244
H -3.183 0.183 -1.593
H 0.382 -2.171 2.897
C -2.141 -0.100 -1.468
C 0.084 -0.086 0.089
H 0.178 -0.939 -0.581
C 0.578 -0.485 1.469
O -0.559 -2.573 1.171
H 1.671 -0.514 1.491
C 0.093 -1.848 1.883
H -1.518 0.471 -2.154
H 0.271 0.241 2.229

Frequencies (harmonic, cm-1): 38, 62, 73, 136, 147, 155, 211, 216, 229, 238, 297, 332, 402, 480, 578, 684, 697, 714, 728, 807, 896, 924, 950, 963, 993, 1039, 1102, 1107, 1139, 1186, 1211, 1279, 1321, 1333, 1362, 1399, 1416, 1417, 1451, 1451, 1457, 1475, 1775, 1776, 2938, 2950, 3025, 3041, 3045, 3072, 3074, 3102, 3150, 3160
Zero-point energy: 408 kJ/mol
Entropy at 298.15 K (vibrations below 60 cm^-1 counted as 60): 450.8 J/(mol K)
Rotational constants (GHz): 1.247, 0.976, 0.681